Calculated electron affinities of radicals (isolated molecules, 298.15 K, ±0.4 kcal/mol):

radical: anion; electron affinity (kcal/mol)
- O=C[C](O)C(O)C=O: O=C[C-](O)C(O)C=O; 47.2
- [O]C(C=O)C(O)C=O: O=CC([O-])C(O)C=O; 79.7
- O=C[C](O)C(O)CCO: O=C[C-](O)C(O)CCO; 43.4
- [O]C(C=O)C(O)CCO: O=CC([O-])C(O)CCO; 74.0
- [O]C(CCO)C(O)C=O: O=CC(O)C([O-])CCO; 67.4
- O=C[C](O)C(O)CCl: O=C[C-](O)C(O)CCl; 45.5
- [O]C(C=O)C(O)CCl: O=CC([O-])C(O)CCl; 76.1
- [O]C(CCl)C(O)C=O: O=CC(O)C([O-])CCl; 77.6
- O=C[C](O)C(O)F: O=C[C-](O)C(O)F; 50.9
- [O]C(F)C(O)C=O: O=CC(O)C([O-])F; 81.4
- O=C[C](O)C(O)O: O=C[C-](O)C(O)O; 47.2
- [O]C(C=O)C(O)O: O=CC([O-])C(O)O; 75.6
- [O]C(O)C(O)C=O: O=CC(O)C([O-])O; 75.8
- O=C[C](O)C(O)S: O=C[C-](O)C(O)S; 46.2
- [O]C(C=O)C(O)S: O=CC([O-])C(O)S; 74.0
- [O]C(S)C(O)C=O: O=CC(O)C([O-])S; 77.6
- O=CC(O)C(O)[S]: O=CC(O)C(O)[S-]; 69.2